Computed enthalpies of isomers (gas phase, 298.15 K, ±1.1 kJ/mol):

C14H27NO

isomer,ΔH relative to the lowest isomer listed (kJ/mol)
O[C@H](C1CCCCCC1)[C@H]1CCCCCN1,5
O[C@H](C1CCCCCC1)[C@@H]1CCCCCN1,0

C13H10N4

isomer,ΔH relative to the lowest isomer listed (kJ/mol)
C(=N/c1cccc2ccccc12)/c1nc[nH]n1,13
C(=N\c1cccc2ccccc12)/c1nc[nH]n1,0

C4H6FNO

isomer,ΔH relative to the lowest isomer listed (kJ/mol)
CC(=O)/C=N/CF,0
CC(=O)/C=N\CF,24

C13H13F3O2

isomer,ΔH relative to the lowest isomer listed (kJ/mol)
C=CO[C@H](/C=C\OC(F)(F)F)Cc1ccccc1,0
C=CO[C@H](/C=C/OC(F)(F)F)Cc1ccccc1,6